Proton affinities (calculated, gas phase, 298.15 K, from a machine-learned potential, ±1.9 kJ/mol):

**NNc1nc(Cl)co1**

ion formed	atom	proton affinity (kJ/mol)
NNc1[nH+]c(Cl)co1	N	893
[NH3+]Nc1nc(Cl)co1	N	840
N[NH2+]c1nc(Cl)co1	N	797

**NNc1nc[nH]c1N**

ion formed	atom	proton affinity (kJ/mol)
NNc1[nH+]c[nH]c1N	N	980
Nc1[nH]cnc1N[NH3+]	N	927
N[NH2+]c1nc[nH]c1N	N	924
NNc1nc[nH]c1[NH3+]	N	908

**NNc1ncccn1**

ion formed	atom	proton affinity (kJ/mol)
NNc1nccc[nH+]1	N	949
[NH3+]Nc1ncccn1	N	889
N[NH2+]c1ncccn1	N	863

**NNc1ncon1**

ion formed	atom	proton affinity (kJ/mol)
NNc1nco[nH+]1	N	875
NNc1noc[nH+]1	N	858
[NH3+]Nc1ncon1	N	835
N[NH2+]c1ncon1	N	807